**Computed conformers (isolated molecules, atoms numbered as in the SMILES, hydrogens last, from a machine-learned potential, ±0.004 eV)**

**CC(C)(NS(=O)(=O)[C@H]1CCCN1)c1ncnc(NC(F)(F)F)n1**

conformer,shape,energy above the lowest (eV)
1,C1-C2-N4-S5 -66°; C2-N4-S5-O6 17°; N4-S5-C8-C9 -169°; C1-C2-C13-N14 -93°; N16-C17-N18-C19 -4°,0.000
2,C1-C2-N4-S5 70°; C2-N4-S5-O6 129°; N4-S5-C8-C9 81°; C1-C2-C13-N14 -165°; N16-C17-N18-C19 178°,0.014
3,C1-C2-N4-S5 -57°; C2-N4-S5-O6 122°; N4-S5-C8-C9 -59°; C1-C2-C13-N14 -98°; N16-C17-N18-C19 -2°,0.053
4,C1-C2-N4-S5 -67°; C2-N4-S5-O6 -136°; N4-S5-C8-C9 169°; C1-C2-C13-N14 163°; N16-C17-N18-C19 -177°,0.098
5,C1-C2-N4-S5 -67°; C2-N4-S5-O6 -133°; N4-S5-C8-C9 169°; C1-C2-C13-N14 -29°; N16-C17-N18-C19 10°,0.100

**CC(C)(NS(=O)(=O)c1ncns1)[C@H](CO)Oc1nnsn1**

conformer,shape,energy above the lowest (eV)
1,C1-C2-N4-S5 179°; C2-N4-S5-O6 28°; N4-S5-C8-N9 -51°; C1-C2-C13-C14 68°; C2-C13-C14-O15 82°,0.000
2,C1-C2-N4-S5 -164°; C2-N4-S5-O6 165°; N4-S5-C8-N9 -46°; C1-C2-C13-C14 -59°; C2-C13-C14-O15 -177°,0.020
3,C1-C2-N4-S5 -37°; C2-N4-S5-O6 -161°; N4-S5-C8-N9 45°; C1-C2-C13-C14 -56°; C2-C13-C14-O15 -178°,0.022
4,C1-C2-N4-S5 -36°; C2-N4-S5-O6 -27°; N4-S5-C8-N9 43°; C1-C2-C13-C14 -54°; C2-C13-C14-O15 -169°,0.028
5,C1-C2-N4-S5 -21°; C2-N4-S5-O6 178°; N4-S5-C8-N9 65°; C1-C2-C13-C14 -59°; C2-C13-C14-O15 -178°,0.035